Calculated positions (Å), relaxed molecules. Atoms in the order of the SMILES, hydrogens last

O1: at (0.34, 2.16, -2.78)
C2: at (1.13, 2.02, -1.88)
O3: at (2.41, 2.41, -1.96)
C4: at (0.82, 1.38, -0.55)
C5: at (-0.66, 1.11, -0.38)
C6: at (-0.95, 0.35, 0.92)
C7: at (-0.34, -1.03, 0.93)
C8: at (0.78, -1.31, 1.71)
C9: at (1.36, -2.58, 1.68)
C10: at (0.83, -3.57, 0.87)
C11: at (-0.29, -3.30, 0.09)
C12: at (-0.87, -2.03, 0.12)
C13: at (-1.43, 2.40, -0.37)
O14: at (-0.98, 3.48, -0.08)
O15: at (-2.73, 2.22, -0.68)
H16: at (2.52, 2.79, -2.84)
H17: at (1.19, 2.04, 0.24)
H18: at (1.39, 0.45, -0.48)
H19: at (-1.02, 0.52, -1.22)
H20: at (-2.04, 0.27, 1.04)
H21: at (-0.58, 0.93, 1.77)
H22: at (1.20, -0.54, 2.35)
H23: at (2.23, -2.79, 2.29)
H24: at (1.28, -4.55, 0.85)
H25: at (-0.71, -4.07, -0.54)
H26: at (-1.74, -1.83, -0.49)
H27: at (-3.15, 3.08, -0.62)

Bonds of each atom but hydrogen, with their lengths:
O1: C2 1.21
C2: O1 1.21, O3 1.34, C4 1.51
O3: C2 1.34, H16 0.96
C4: C2 1.51, C5 1.51, H17 1.09, H18 1.09
C5: C4 1.51, C6 1.53, C13 1.50, H19 1.09
C6: C5 1.53, C7 1.51, H20 1.10, H21 1.09
C7: C6 1.51, C8 1.39, C12 1.39
C8: C7 1.39, C9 1.40, H22 1.09
C9: C8 1.40, C10 1.38, H23 1.08
C10: C9 1.38, C11 1.39, H24 1.08
C11: C10 1.39, C12 1.40, H25 1.08
C12: C7 1.39, C11 1.40, H26 1.08
C13: C5 1.50, O14 1.21, O15 1.35
O14: C13 1.21
O15: C13 1.35, H27 0.96

Double bonds: O1=C2, C13=O14
Aromatic bonds: C7:C8, C7:C12, C8:C9, C9:C10, C10:C11, C11:C12

SMILES: O=C(O)C[C@@H](Cc1ccccc1)C(=O)O

---

C1: at (0.03, -2.38, 1.17)
O2: at (0.23, -1.56, 2.31)
C3: at (1.01, -0.42, 2.02)
C4: at (0.27, 0.53, 1.11)
N5: at (0.66, 0.68, -0.09)
C6: at (-0.14, 1.51, -0.94)
O7: at (0.30, 1.34, -2.29)
C8: at (-0.07, 0.18, -2.86)
C9: at (0.52, 0.05, -4.23)
O10: at (-0.78, -0.63, -2.33)
O11: at (-0.86, 1.14, 1.55)
C12: at (-1.20, 1.04, 2.93)
H13: at (-0.51, -1.86, 0.39)
H14: at (-0.54, -3.24, 1.51)
H15: at (0.99, -2.72, 0.77)
H16: at (1.93, -0.69, 1.51)
H17: at (1.24, 0.05, 2.97)
H18: at (-1.20, 1.26, -0.88)
H19: at (0.01, 2.56, -0.73)
H20: at (1.60, -0.01, -4.15)
H21: at (0.13, -0.84, -4.71)
H22: at (0.28, 0.93, -4.83)
H23: at (-2.18, 1.50, 3.02)
H24: at (-0.49, 1.59, 3.54)
H25: at (-1.25, 0.00, 3.25)

Bonds of each atom but hydrogen, with their lengths:
C1: O2 1.42, H13 1.08, H14 1.09, H15 1.09
O2: C1 1.42, C3 1.41
C3: O2 1.41, C4 1.51, H16 1.09, H17 1.08
C4: C3 1.51, N5 1.27, O11 1.36
N5: C4 1.27, C6 1.43
C6: N5 1.43, O7 1.43, H18 1.09, H19 1.08
O7: C6 1.43, C8 1.34
C8: O7 1.34, C9 1.50, O10 1.20
C9: C8 1.50, H20 1.08, H21 1.08, H22 1.09
O10: C8 1.20
O11: C4 1.36, C12 1.42
C12: O11 1.42, H23 1.09, H24 1.09, H25 1.09

Double bonds: C4=N5, C8=O10

SMILES: COC/C(=N/COC(C)=O)OC

---

C1: at (1.04, 3.35, -1.85)
O2: at (0.80, 2.59, -0.69)
C3: at (0.03, 1.45, -0.98)
C4: at (-0.20, 0.66, 0.30)
C5: at (-1.24, -0.41, 0.03)
C6: at (-0.92, -1.55, -0.71)
C7: at (-1.88, -2.51, -0.98)
C8: at (-3.18, -2.35, -0.51)
C9: at (-3.51, -1.23, 0.23)
C10: at (-2.55, -0.26, 0.50)
C11: at (1.06, 0.05, 0.89)
C12: at (2.32, 0.18, 0.32)
C13: at (3.40, -0.44, 0.93)
N14: at (3.32, -1.17, 2.05)
C15: at (2.11, -1.28, 2.59)
C16: at (0.96, -0.70, 2.06)
H17: at (1.62, 4.22, -1.55)
H18: at (0.11, 3.69, -2.31)
H19: at (1.61, 2.77, -2.58)
H20: at (0.53, 0.83, -1.73)
H21: at (-0.94, 1.74, -1.39)
H22: at (-0.61, 1.35, 1.04)
H23: at (0.10, -1.69, -1.06)
H24: at (-1.61, -3.39, -1.56)
H25: at (-3.93, -3.11, -0.72)
H26: at (-4.52, -1.10, 0.61)
H27: at (-2.81, 0.62, 1.08)
H28: at (2.48, 0.77, -0.57)
H29: at (4.39, -0.35, 0.50)
H30: at (2.04, -1.87, 3.50)
H31: at (0.01, -0.85, 2.54)

Bonds of each atom but hydrogen, with their lengths:
C1: O2 1.41, H17 1.09, H18 1.09, H19 1.09
O2: C1 1.41, C3 1.41
C3: O2 1.41, C4 1.52, H20 1.09, H21 1.09
C4: C3 1.52, C5 1.52, C11 1.52, H22 1.09
C5: C4 1.52, C6 1.40, C10 1.40
C6: C5 1.40, C7 1.38, H23 1.09
C7: C6 1.38, C8 1.39, H24 1.09
C8: C7 1.39, C9 1.38, H25 1.09
C9: C8 1.38, C10 1.39, H26 1.09
C10: C5 1.40, C9 1.39, H27 1.09
C11: C4 1.52, C12 1.39, C16 1.39
C12: C11 1.39, C13 1.39, H28 1.08
C13: C12 1.39, N14 1.34, H29 1.08
N14: C13 1.34, C15 1.33
C15: N14 1.33, C16 1.39, H30 1.09
C16: C11 1.39, C15 1.39, H31 1.07

Aromatic bonds: C5:C6, C5:C10, C6:C7, C7:C8, C8:C9, C9:C10, C11:C12, C11:C16, C12:C13, C13:N14, N14:C15, C15:C16

SMILES: COC[C@@H](c1ccccc1)c1ccncc1

---

C1: at (1.15, -5.17, -0.12)
S2: at (1.35, -3.89, -1.32)
O3: at (2.62, -4.08, -1.95)
O4: at (0.15, -3.84, -2.10)
C5: at (1.50, -2.45, -0.33)
C6: at (0.60, -1.46, -0.20)
C7: at (-0.74, -1.37, -0.76)
C8: at (-1.51, -0.27, -0.70)
C9: at (-1.13, 1.06, -0.20)
C10: at (-2.05, 1.79, 0.57)
C11: at (-1.72, 3.04, 1.06)
C12: at (-0.48, 3.59, 0.79)
C13: at (-0.11, 4.93, 1.36)
F14: at (-1.17, 5.73, 1.47)
F15: at (0.80, 5.56, 0.61)
F16: at (0.41, 4.81, 2.59)
C17: at (0.44, 2.89, 0.01)
C18: at (0.11, 1.64, -0.48)
H19: at (1.13, -6.10, -0.68)
H20: at (2.00, -5.16, 0.56)
H21: at (0.21, -5.02, 0.41)
H22: at (2.46, -2.39, 0.17)
H23: at (0.91, -0.63, 0.43)
H24: at (-1.15, -2.27, -1.21)
H25: at (-2.53, -0.36, -1.05)
H26: at (-3.02, 1.36, 0.77)
H27: at (-2.44, 3.59, 1.66)
H28: at (1.39, 3.34, -0.23)
H29: at (0.81, 1.12, -1.12)

Bonds of each atom but hydrogen, with their lengths:
C1: S2 1.77, H19 1.09, H20 1.09, H21 1.09
S2: C1 1.77, O3 1.43, O4 1.43, C5 1.75
O3: S2 1.43
O4: S2 1.43
C5: S2 1.75, C6 1.34, H22 1.08
C6: C5 1.34, C7 1.46, H23 1.09
C7: C6 1.46, C8 1.34, H24 1.09
C8: C7 1.34, C9 1.47, H25 1.08
C9: C8 1.47, C10 1.40, C18 1.40
C10: C9 1.40, C11 1.38, H26 1.08
C11: C10 1.38, C12 1.38, H27 1.09
C12: C11 1.38, C13 1.50, C17 1.39
C13: C12 1.50, F14 1.33, F15 1.34, F16 1.34
F14: C13 1.33
F15: C13 1.34
F16: C13 1.34
C17: C12 1.39, C18 1.38, H28 1.08
C18: C9 1.40, C17 1.38, H29 1.08

Double bonds: S2=O3, S2=O4, C5=C6, C7=C8
Aromatic bonds: C9:C10, C9:C18, C10:C11, C11:C12, C12:C17, C17:C18

SMILES: CS(=O)(=O)/C=C\C=C/c1ccc(C(F)(F)F)cc1

---

O1: at (0.32, 2.85, -0.32)
C2: at (-0.12, 2.00, 0.43)
C3: at (-0.03, 0.52, 0.20)
C4: at (-1.45, -0.06, 0.14)
C5: at (-1.50, -1.54, 0.45)
O6: at (-1.11, -1.70, 1.81)
C7: at (0.78, 0.19, -1.05)
C8: at (2.27, 0.43, -0.90)
Cl9: at (2.99, -0.68, 0.31)
H10: at (-0.66, 2.29, 1.35)
H11: at (0.45, 0.10, 1.09)
H12: at (-1.88, 0.12, -0.85)
H13: at (-2.09, 0.45, 0.87)
H14: at (-0.82, -2.09, -0.21)
H15: at (-2.51, -1.91, 0.29)
H16: at (-0.96, -2.63, 1.98)
H17: at (0.43, 0.81, -1.87)
H18: at (0.63, -0.86, -1.33)
H19: at (2.48, 1.44, -0.56)
H20: at (2.79, 0.25, -1.83)

Bonds of each atom but hydrogen, with their lengths:
O1: C2 1.22
C2: O1 1.22, C3 1.50, H10 1.11
C3: C2 1.50, C4 1.54, C7 1.53, H11 1.09
C4: C3 1.54, C5 1.51, H12 1.09, H13 1.10
C5: C4 1.51, O6 1.42, H14 1.10, H15 1.09
O6: C5 1.42, H16 0.96
C7: C3 1.53, C8 1.52, H17 1.09, H18 1.10
C8: C7 1.52, Cl9 1.79, H19 1.09, H20 1.08
Cl9: C8 1.79

Double bond: O1=C2

SMILES: O=C[C@@H](CCO)CCCl

---

O1: at (-2.17, 0.35, -1.31)
C2: at (-1.17, 1.18, -0.77)
C3: at (-0.44, 0.59, 0.44)
C4: at (0.51, 1.62, 1.08)
C5: at (1.91, 1.32, 0.52)
C6: at (1.79, -0.12, 0.11)
C7: at (0.52, -0.53, 0.07)
C8: at (0.15, -1.91, -0.29)
C9: at (-1.17, -2.50, -0.02)
O10: at (-0.83, -2.09, -1.35)
H11: at (-1.75, -0.48, -1.58)
H12: at (-0.43, 1.46, -1.53)
H13: at (-1.67, 2.09, -0.46)
H14: at (-1.21, 0.26, 1.14)
H15: at (0.51, 1.48, 2.16)
H16: at (0.18, 2.65, 0.88)
H17: at (2.69, 1.49, 1.25)
H18: at (2.15, 1.94, -0.35)
H19: at (2.63, -0.74, -0.16)
H20: at (0.98, -2.59, -0.39)
H21: at (-1.93, -1.89, 0.45)
H22: at (-1.25, -3.57, 0.12)

Bonds of each atom but hydrogen, with their lengths:
O1: C2 1.41, H11 0.97
C2: O1 1.41, C3 1.53, H12 1.10, H13 1.08
C3: C2 1.53, C4 1.54, C7 1.52, H14 1.09
C4: C3 1.54, C5 1.54, H15 1.09, H16 1.10
C5: C4 1.54, C6 1.50, H17 1.08, H18 1.09
C6: C5 1.50, C7 1.34, H19 1.08
C7: C3 1.52, C6 1.34, C8 1.47
C8: C7 1.47, C9 1.47, O10 1.45, H20 1.08
C9: C8 1.47, O10 1.43, H21 1.08, H22 1.08
O10: C8 1.45, C9 1.43

Double bond: C6=C7

SMILES: OC[C@@H]1CCC=C1[C@H]1CO1

---

C1: at (2.09, -0.15, -1.69)
S2: at (1.54, 0.88, -0.38)
O3: at (2.03, 0.35, 0.85)
O4: at (1.76, 2.24, -0.76)
N5: at (-0.10, 0.65, -0.36)
C6: at (-0.71, 0.00, 0.72)
C7: at (-2.12, 0.59, 0.95)
O8: at (-2.45, 1.59, 0.38)
O9: at (-2.88, -0.04, 1.83)
N10: at (-0.82, -1.52, 0.47)
O11: at (-0.39, -1.99, -0.55)
O12: at (-1.31, -2.16, 1.40)
H13: at (1.82, -1.18, -1.47)
H14: at (3.17, -0.03, -1.74)
H15: at (1.62, 0.19, -2.61)
H16: at (-0.65, 1.42, -0.74)
H17: at (-0.13, 0.04, 1.64)
H18: at (-2.46, -0.88, 2.08)

Bonds of each atom but hydrogen, with their lengths:
C1: S2 1.75, H13 1.09, H14 1.09, H15 1.09
S2: C1 1.75, O3 1.43, O4 1.43, N5 1.66
O3: S2 1.43
O4: S2 1.43
N5: S2 1.66, C6 1.40, H16 1.02
C6: N5 1.40, C7 1.55, N10 1.54, H17 1.09
C7: C6 1.55, O8 1.20, O9 1.32
O8: C7 1.20
O9: C7 1.32, H18 0.97
N10: C6 1.54, O11 1.20, O12 1.23
O11: N10 1.20
O12: N10 1.23

Double bonds: S2=O3, S2=O4, C7=O8, N10=O11

SMILES: CS(=O)(=O)N[C@@H](C(=O)O)[N+](=O)[O-]

---

C1: at (-0.96, -2.40, -3.26)
C2: at (-0.73, -1.08, -2.67)
C3: at (-0.54, 0.00, -2.18)
C4: at (-0.32, 1.30, -1.61)
C5: at (0.32, 1.48, -0.48)
C6: at (0.95, 1.66, 0.65)
C7: at (0.29, 1.62, 2.00)
C8: at (0.60, 0.31, 2.72)
N9: at (-0.06, -0.79, 2.03)
H10: at (-0.91, -3.17, -2.49)
H11: at (-0.21, -2.62, -4.02)
H12: at (-1.94, -2.45, -3.73)
H13: at (-0.72, 2.15, -2.15)
H14: at (2.03, 1.80, 0.62)
H15: at (0.66, 2.45, 2.60)
H16: at (-0.79, 1.71, 1.89)
H17: at (0.21, 0.36, 3.73)
H18: at (1.69, 0.19, 2.79)
H19: at (0.26, -0.85, 1.07)
H20: at (0.17, -1.68, 2.47)

Bonds of each atom but hydrogen, with their lengths:
C1: C2 1.46, H10 1.09, H11 1.09, H12 1.09
C2: C1 1.46, C3 1.20
C3: C2 1.20, C4 1.44
C4: C3 1.44, C5 1.31, H13 1.08
C5: C4 1.31, C6 1.31
C6: C5 1.31, C7 1.50, H14 1.09
C7: C6 1.50, C8 1.53, H15 1.09, H16 1.09
C8: C7 1.53, N9 1.46, H17 1.08, H18 1.10
N9: C8 1.46, H19 1.01, H20 1.02

Double bonds: C4=C5, C5=C6
Triple bond: C2#C3

SMILES: CC#CC=C=CCCN